Relaxed molecules, computed positions (nm). Atoms in the order of the SMILES, hydrogens last

23
C6H13N3O
C -0.2687 0.1095 -0.1547
C -0.2209 -0.0142 -0.0823
O -0.2475 -0.1269 -0.1199
N -0.1484 0.0108 0.0307
C -0.0820 -0.0951 0.1047
N 0.0580 -0.1120 0.0727
C 0.0814 -0.1549 -0.0635
C 0.1376 -0.0047 0.1169
C 0.2316 0.0593 0.0460
N 0.3074 0.1678 0.0948
H -0.3137 0.0798 -0.2487
H -0.1862 0.1781 -0.1733
H -0.3429 0.1614 -0.0942
H -0.1185 0.1053 0.0472
H -0.1354 -0.1869 0.0820
H -0.0900 -0.0736 0.2111
H 0.1848 -0.1874 -0.0736
H 0.0151 -0.2379 -0.0863
H 0.0627 -0.0753 -0.1368
H 0.1191 0.0237 0.2200
H 0.2514 0.0337 -0.0570
H 0.3007 0.1778 0.1949
H 0.4047 0.1616 0.0690

Bonds of each atom but hydrogen, with their lengths:
C1: C2 0.1511, H11 0.1084, H12 0.1089, H13 0.1089
C2: C1 0.1511, O3 0.1217, N4 0.1366
O3: C2 0.1217
N4: C2 0.1366, C5 0.1453, H14 0.1005
C5: N4 0.1453, N6 0.1446, H15 0.1086, H16 0.1088
N6: C5 0.1446, C7 0.1447, C8 0.1407
C7: N6 0.1447, H17 0.1089, H18 0.1086, H19 0.1098
C8: N6 0.1407, C9 0.1340, H20 0.1085
C9: C8 0.1340, N10 0.1411, H21 0.1080
N10: C9 0.1411, H22 0.1008, H23 0.1009

Double bonds: C2=O3, C8=C9

SMILES: CC(=O)NCN(C)/C=C/N


19
C7H10OS
C 0.3161 -0.2182 0.1602
C 0.2600 -0.1239 0.1103
C 0.1883 -0.0101 0.0531
C 0.0542 0.0102 0.1232
S -0.0317 0.1617 0.0749
C -0.0586 0.1328 -0.1020
C -0.1412 0.0077 -0.1200
C -0.2903 0.0212 -0.1058
O -0.0869 -0.0986 -0.1416
H 0.3664 -0.3012 0.2030
H 0.1716 -0.0287 -0.0530
H 0.2487 0.0802 0.0623
H 0.0691 0.0214 0.2306
H -0.0100 -0.0763 0.1071
H 0.0360 0.1230 -0.1547
H -0.1113 0.2213 -0.1371
H -0.3147 0.0813 -0.0183
H -0.3360 -0.0769 -0.0986
H -0.3295 0.0730 -0.1935

Bonds of each atom but hydrogen, with their lengths:
C1: C2 0.1205, H10 0.1061
C2: C1 0.1205, C3 0.1462
C3: C2 0.1462, C4 0.1527, H11 0.1090, H12 0.1090
C4: C3 0.1527, S5 0.1807, H13 0.1090, H14 0.1089
S5: C4 0.1807, C6 0.1813
C6: S5 0.1813, C7 0.1510, H15 0.1087, H16 0.1088
C7: C6 0.1510, C8 0.1504, O9 0.1213
C8: C7 0.1504, H17 0.1089, H18 0.1085, H19 0.1091
O9: C7 0.1213

Double bond: C7=O9
Triple bond: C1#C2

SMILES: C#CCCSCC(C)=O